Relaxed molecules, calculated positions (pm). Atoms in the order of the SMILES, hydrogens last

## CS(=O)(=O)/C=N/C(=O)CCCl

atom x y z
C1 -284.9 65.1 -22.6
S2 -218.1 -46.8 95.6
O3 -190.3 23.9 217.0
O4 -297.0 -166.1 97.5
C5 -60.2 -92.7 26.7
N6 -8.7 -23.1 -65.0
C7 116.3 -63.9 -119.3
O8 126.2 -161.2 -188.9
C9 228.9 32.4 -90.0
C10 238.2 69.7 56.6
Cl11 261.5 -76.6 156.4
H12 -218.8 150.5 -32.9
H13 -380.8 95.0 19.2
H14 -298.3 13.4 -117.0
H15 -16.4 -181.5 72.5
H16 210.8 123.4 -147.9
H17 321.0 -13.5 -124.9
H18 147.5 117.7 92.3
H19 323.2 134.5 75.0

Bonds of each atom but hydrogen, with their lengths:
C1: S2 175.9, H12 108.5, H13 108.8, H14 108.5
S2: C1 175.9, O3 143.2, O4 143.0, C5 178.3
O3: S2 143.2
O4: S2 143.0
C5: S2 178.3, N6 126.1, H15 109.1
N6: C5 126.1, C7 142.3
C7: N6 142.3, O8 120.0, C9 151.0
O8: C7 120.0
C9: C7 151.0, C10 151.6, H16 109.4, H17 108.7
C10: C9 151.6, Cl11 178.6, H18 108.7, H19 108.5
Cl11: C10 178.6

Double bonds: S2=O3, S2=O4, C5=N6, C7=O8

Angles: C1–S2–O3 109°, C1–S2–O4 109°, C1–S2–C5 104°, O3–S2–O4 121°, O3–S2–C5 106°, O4–S2–C5 106°, S2–C5–N6 120°, C5–N6–C7 119°, N6–C7–O8 122°, N6–C7–C9 113°, O8–C7–C9 125°, C7–C9–C10 113°, C9–C10–Cl11 110°

## CN(/C=C\CC(=O)O)CCc1ccccc1

atom x y z
C1 148.0 113.4 117.2
N2 95.5 -16.2 80.2
C3 168.2 -104.9 4.1
C4 294.6 -103.1 -42.8
C5 401.2 2.9 -30.9
C6 485.8 -21.5 91.4
O7 474.8 35.3 197.1
O8 576.0 -119.8 71.4
C9 -48.6 -23.6 66.2
C10 -103.4 47.3 -58.4
C11 -252.4 31.6 -67.9
C12 -308.4 -73.3 -140.8
C13 -446.2 -91.2 -145.5
C14 -530.2 -4.4 -76.7
C15 -475.4 100.3 -3.3
C16 -337.7 118.0 0.9
H17 246.4 102.8 161.9
H18 81.4 156.7 191.8
H19 154.1 183.0 32.9
H20 111.2 -194.4 -18.1
H21 326.1 -194.4 -91.2
H22 465.6 -1.7 -118.5
H23 360.4 103.1 -23.2
H24 621.2 -132.5 155.7
H25 -77.7 -128.8 63.1
H26 -94.1 19.7 155.5
H27 -76.9 153.1 -54.3
H28 -55.1 4.9 -146.7
H29 -243.5 -140.7 -195.1
H30 -487.9 -172.6 -203.2
H31 -637.4 -17.9 -80.6
H32 -540.1 168.6 50.2
H33 -295.6 200.1 57.6

Bonds of each atom but hydrogen, with their lengths:
C1: N2 144.6, H17 108.6, H18 109.0, H19 109.5
N2: C1 144.6, C3 137.6, C9 145.0
C3: N2 137.6, C4 134.8, H20 108.4
C4: C3 134.8, C5 150.8, H21 108.0
C5: C4 150.8, C6 150.7, H22 108.8, H23 108.5
C6: C5 150.7, O7 120.5, O8 134.9
O7: C6 120.5
O8: C6 134.9, H24 96.5
C9: N2 145.0, C10 153.5, H25 109.2, H26 109.2
C10: C9 153.5, C11 150.1, H27 109.1, H28 109.2
C11: C10 150.1, C12 139.5, C16 139.6
C12: C11 139.5, C13 139.0, H29 108.2
C13: C12 139.0, C14 139.0, H30 108.1
C14: C13 139.0, C15 139.1, H31 108.1
C15: C14 139.1, C16 138.9, H32 108.2
C16: C11 139.6, C15 138.9, H33 108.3

Double bonds: C3=C4, C6=O7
Aromatic bonds: C11:C12, C11:C16, C12:C13, C13:C14, C14:C15, C15:C16

Angles: C1–N2–C3 122°, C1–N2–C9 116°, C3–N2–C9 116°, N2–C3–C4 133°, C3–C4–C5 130°, C4–C5–C6 110°, C5–C6–O7 126°, C5–C6–O8 112°, O7–C6–O8 122°, N2–C9–C10 114°, C9–C10–C11 111°, C10–C11–C12 121°, C10–C11–C16 121°, C12–C11–C16 119°, C11–C12–C13 121°, C12–C13–C14 120°, C13–C14–C15 120°, C14–C15–C16 120°, C11–C16–C15 121°

## C=C(CO/C=C/CC(=O)O)c1ccco1

atom x y z
C1 201.2 -217.6 181.5
C2 156.9 -146.2 77.3
C3 27.3 -71.6 84.7
O4 53.8 67.7 72.8
C5 -54.9 148.1 73.9
C6 -182.9 112.4 85.8
C7 -291.6 214.9 85.2
C8 -396.1 188.6 -20.1
O9 -403.0 91.7 -90.7
O10 -486.3 289.0 -25.1
C11 227.6 -139.6 -49.2
C12 200.4 -75.0 -166.1
C13 306.2 -108.0 -256.2
C14 389.7 -189.5 -187.3
O15 343.8 -210.0 -61.1
H16 293.1 -274.1 175.8
H17 145.2 -220.3 273.8
H18 -39.8 -102.4 3.9
H19 -21.8 -91.7 180.2
H20 -25.3 251.7 63.7
H21 -212.7 9.0 94.3
H22 -344.6 218.3 180.8
H23 -252.0 315.2 69.3
H24 -550.6 264.2 -92.7
H25 116.1 -10.7 -184.4
H26 318.6 -75.3 -357.9
H27 481.6 -239.1 -212.3

Bonds of each atom but hydrogen, with their lengths:
C1: C2 133.9, H16 108.0, H17 108.0
C2: C1 133.9, C3 149.7, C11 145.1
C3: C2 149.7, O4 142.3, H18 109.5, H19 109.2
O4: C3 142.3, C5 135.2
C5: O4 135.2, C6 133.4, H20 108.2
C6: C5 133.4, C7 149.4, H21 107.9
C7: C6 149.4, C8 150.7, H22 109.4, H23 109.0
C8: C7 150.7, O9 120.1, O10 135.1
O9: C8 120.1
O10: C8 135.1, H24 96.5
C11: C2 145.1, C12 136.3, O15 136.4
C12: C11 136.3, C13 142.8, H25 107.6
C13: C12 142.8, C14 135.5, H26 107.5
C14: C13 135.5, O15 135.8, H27 107.4
O15: C11 136.4, C14 135.8

Double bonds: C1=C2, C5=C6, C8=O9
Aromatic bonds: C11:C12, C11:O15, C12:C13, C13:C14, C14:O15

Angles: C1–C2–C3 121°, C1–C2–C11 123°, C3–C2–C11 116°, C2–C3–O4 109°, C3–O4–C5 116°, O4–C5–C6 128°, C5–C6–C7 121°, C6–C7–C8 113°, C7–C8–O9 126°, C7–C8–O10 111°, O9–C8–O10 123°, C2–C11–C12 132°, C2–C11–O15 118°, C12–C11–O15 110°, C11–C12–C13 106°, C12–C13–C14 106°, C13–C14–O15 111°, C11–O15–C14 107°